# Calculated bond strengths (isolated molecules, 298.15 K, some bonds left out, from a machine-learned potential, ±0.5 kcal/mol)

## ClN1CCCC1

bond,radicals formed,bond dissociation enthalpy (kcal/mol)
Cl-N,[Cl] + C1CC[N]C1,55.6
C-H,ClN1C[CH]CC1 + [H],97.9

## C=C(c1ccncc1)C1CC1

bond,radicals formed,bond dissociation enthalpy (kcal/mol)
C-C,C=[C]C1CC1 + [c]1ccncc1,111.2
C-C,C=[C]c1ccncc1 + [CH]1CC1,102.6
C-H,[CH]=C(c1ccncc1)C1CC1 + [H],111.3
C-H,C=C(c1[c]cncc1)C1CC1 + [H],112.7
C-H,C=C(c1c[c]ncc1)C1CC1 + [H],107.3
C-H,C=C([C]1CC1)c1ccncc1 + [H],95.1
C-H,C=C(c1ccncc1)C1[CH]C1 + [H],107.8

## NNC1CC1S(=O)(=O)NC1CCSCS1

bond,radicals formed,bond dissociation enthalpy (kcal/mol)
N-N,[NH2] + [NH]C1CC1S(=O)(=O)NC1CCSCS1,62.9
C-N,[NH]N + O=S(=O)(NC1CCSCS1)C1[CH]C1,79.2
C-S,NNC1[CH]C1 + O=[S](=O)NC1CCSCS1,85.3
N-S,NNC1CC1[S](=O)=O + [NH]C1CCSCS1,73.6
C-N,[NH]S(=O)(=O)C1CC1NN + [CH]1CCSCS1,84.0
N-H,[NH]NC1CC1S(=O)(=O)NC1CCSCS1 + [H],84.3
N-H,N[N]C1CC1S(=O)(=O)NC1CCSCS1 + [H],82.3
C-H,NN[C]1CC1S(=O)(=O)NC1CCSCS1 + [H],100.7
C-H,NNC1[CH]C1S(=O)(=O)NC1CCSCS1 + [H],109.4
C-H,NNC1C[C]1S(=O)(=O)NC1CCSCS1 + [H],108.1
N-H,NNC1CC1S(=O)(=O)[N]C1CCSCS1 + [H],102.8
C-H,NNC1CC1S(=O)(=O)N[C]1CCSCS1 + [H],92.1
C-H,NNC1CC1S(=O)(=O)NC1[CH]CSCS1 + [H],98.8
C-H,NNC1CC1S(=O)(=O)NC1C[CH]SCS1 + [H],95.0
C-H,NNC1CC1S(=O)(=O)NC1CCS[CH]S1 + [H],89.6